Reaction enthalpies from bond strengths (computed, isolated molecules, 298.15 K, bond dissociation enthalpies in kJ/mol, from a machine-learned potential, ±2 kJ/mol)

c1ccc2sccc2c1 + chloromethane, CCl → methane, C + Clc1cccc2sccc12: ΔH -23.4 kJ/mol
  broken: H-C in c1ccc2sccc2c1 472.6, C-Cl in chloromethane, CCl 349.7
  formed: H-C in methane, C 438.0, C-Cl in Clc1cccc2sccc12 407.7

CC(=O)C1CC(Cl)C1 + water, O → CC(=O)C1CC(O)C1 + hydrogen chloride, Cl: ΔH 18.7 kJ/mol
  broken: C-Cl in CC(=O)C1CC(Cl)C1 362.5, O-H in water, O 496.4
  formed: C-O in CC(=O)C1CC(O)C1 409.1, Cl-H in hydrogen chloride, Cl 431.1